Calculated isomers (isolated molecules, 298.15 K)

**C4H9NS (±0.7 kJ/mol)**

isomer: ΔH relative to the lowest isomer listed (kJ/mol)
C/C=N\CSC: 13.1
C/C=N/CSC: 0.0

**C7H11F2NO3 (±1 kJ/mol)**

COC(=O)[C@H]1C[C@](O)(F)NC[C@@H]1F: 5.8
COC(=O)[C@H]1C[C@](O)(F)NC[C@H]1F: 0.0
COC(=O)[C@H]1C[C@@](O)(F)NC[C@@H]1F: 0.8
COC(=O)[C@H]1C[C@@](O)(F)NC[C@H]1F: 1.0

**C6H5F3 (±0.8 kJ/mol)**

C#CC/C=C\C(F)(F)F: 13.9
C#CC/C=C/C(F)(F)F: 0.0

**C6H7NO4 (±2 kJ/mol)**

CC(=O)OC(=C=O)CC(N)=O: 94.3
O=[N+]([O-])[C@H](O)Cc1ccco1: 360.1
COC(=O)[C@](O)(C#N)CC=O: 119.0
COC(=O)CC(=C=O)C(N)=O: 52.8
COC(=O)C(=C=O)CC(N)=O: 41.7
NC(=O)CC(=C=O)CC(=O)O: 29.2
C#CC[C@H](OC(C)=O)[N+](=O)[O-]: 444.7
CC(=O)O[C@H](CC#N)C(=O)O: 0.0

**C17H30N4O (±1.3 kJ/mol)**

O=C(N[C@H]1CC[C@H]2NCCCCC[C@H]21)N1CN[C@H]2CCC[C@@H]21: 50.6
O=C(N[C@H]1CC[C@@H]2NCCCCC[C@H]21)N1CN[C@@H]2CCC[C@H]21: 51.1
O=C(N[C@H]1CC[C@@H]2NCCCCC[C@H]21)N1CN[C@H]2CCC[C@H]21: 0.0
O=C(N[C@H]1CC[C@H]2NCCCCC[C@@H]21)N1CN[C@@H]2CCC[C@H]21: 42.7

**C5H12NO5P (±2 kJ/mol)**

COP(=O)(OC)OCNC(C)=O: 138.1
COP(=O)(OC)OCCC(N)=O: 129.7
NC(=O)CCCCOP(=O)(O)O: 0.0